Conformers, calculated (isolated molecules, atoms numbered as in the SMILES, hydrogens last, machine-learned potential, ±0.1 kcal/mol)

**C#C[C@@H]1C[C@H](P(C)C)N[C@@](O)(Nc2cnccn2)C1**

conformer: shape | energy above the lowest (kcal/mol)
1: C4-C5-P6-C7 74°; N9-C10-O11-H32 -36°; N9-C10-N12-C13 -60°; C10-N12-C13-C14 -155°; C2 on C3 equatorial; P6 on C5 equatorial; O11 on C10 equatorial; N12 on C10 axial; hydrogen bond N9-H···N18 2.11 Å | 0.00
2: C4-C5-P6-C7 61°; N9-C10-O11-H32 -35°; N9-C10-N12-C13 -61°; C10-N12-C13-C14 -155°; C2 on C3 equatorial; P6 on C5 equatorial; O11 on C10 equatorial; N12 on C10 axial; hydrogen bond N9-H···N18 2.13 Å | 0.65
3: C4-C5-P6-C7 -62°; N9-C10-O11-H32 177°; N9-C10-N12-C13 -163°; C10-N12-C13-C14 172°; C2 on C3 equatorial; P6 on C5 equatorial; O11 on C10 equatorial; N12 on C10 axial; hydrogen bond O11-H···N18 2.11 Å | 2.29
4: C4-C5-P6-C7 -172°; N9-C10-O11-H32 -56°; N9-C10-N12-C13 170°; C10-N12-C13-C14 39°; C2 on C3 equatorial; P6 on C5 equatorial; O11 on C10 equatorial; N12 on C10 axial | 2.75
5: C4-C5-P6-C7 -74°; N9-C10-O11-H32 -48°; N9-C10-N12-C13 -65°; C10-N12-C13-C14 64°; C2 on C3 equatorial; P6 on C5 equatorial; O11 on C10 equatorial; N12 on C10 axial | 3.32

**C#C[C@@H]1C[C@H](P(C)C)N[C@](O)(Nc2cnccn2)C1**

1: C4-C5-P6-C7 -72°; N9-C10-O11-H32 -167°; N9-C10-N12-C13 177°; C10-N12-C13-C14 161°; C2 on C3 equatorial; P6 on C5 equatorial; O11 on C10 axial; N12 on C10 equatorial; hydrogen bond O11-H···N18 1.95 Å | 0.00
2: C4-C5-P6-C7 62°; N9-C10-O11-H32 -168°; N9-C10-N12-C13 175°; C10-N12-C13-C14 165°; C2 on C3 equatorial; P6 on C5 equatorial; O11 on C10 axial; N12 on C10 equatorial; hydrogen bond O11-H···N18 1.96 Å | 0.19
3: C4-C5-P6-C7 -80°; N9-C10-O11-H32 -40°; N9-C10-N12-C13 -65°; C10-N12-C13-C14 -161°; C2 on C3 equatorial; P6 on C5 equatorial; O11 on C10 axial; N12 on C10 equatorial; hydrogen bond N9-H···N18 2.10 Å | 2.27
4: C4-C5-P6-C7 62°; N9-C10-O11-H32 -176°; N9-C10-N12-C13 165°; C10-N12-C13-C14 -173°; C2 on C3 equatorial; P6 on C5 equatorial; O11 on C10 axial; N12 on C10 equatorial; hydrogen bond O11-H···N18 2.10 Å | 2.81

**C#C[C@@H]1C[C@@H](S(C)(=O)=O)[C@@H](CO)[C@@H]1C(=O)O[C@H]1C[C@@H]1F**

1: C4-C5-S6-C7 -64°; C5-C10-C11-O12 63°; C10-C11-O12-H32 -84°; C10-C13-C14-O15 0°; C13-C14-O16-C17 176°; hydrogen bond O12-H···O9 1.95 Å | 0.00
2: C4-C5-S6-C7 -65°; C5-C10-C11-O12 57°; C10-C11-O12-H32 -85°; C10-C13-C14-O15 -50°; C13-C14-O16-C17 178°; hydrogen bond O12-H···O8 1.96 Å | 0.69
3: C4-C5-S6-C7 -61°; C5-C10-C11-O12 -55°; C10-C11-O12-H32 84°; C10-C13-C14-O15 -26°; C13-C14-O16-C17 177°; hydrogen bond O12-H···O9 2.02 Å | 1.45
4: C4-C5-S6-C7 -60°; C5-C10-C11-O12 -66°; C10-C11-O12-H32 83°; C10-C13-C14-O15 -5°; C13-C14-O16-C17 178°; hydrogen bond O12-H···O8 1.95 Å | 1.85
5: C4-C5-S6-C7 -62°; C5-C10-C11-O12 66°; C10-C11-O12-H32 -82°; C10-C13-C14-O15 -163°; C13-C14-O16-C17 177°; hydrogen bond O12-H···O9 1.93 Å | 1.96

**C#C[C@@H]1C[C@@H](S(C)(=O)=O)[C@@H](CO)[C@@H]1C(=O)O[C@H]1C[C@H]1F**

1: C4-C5-S6-C7 -172°; C5-C10-C11-O12 62°; C10-C11-O12-H32 -82°; C10-C13-C14-O15 2°; C13-C14-O16-C17 178°; hydrogen bond O12-H···O9 1.92 Å | 0.00
2: C4-C5-S6-C7 -62°; C5-C10-C11-O12 64°; C10-C11-O12-H32 -83°; C10-C13-C14-O15 -164°; C13-C14-O16-C17 174°; hydrogen bond O12-H···O8 1.93 Å | 0.03
3: C4-C5-S6-C7 -63°; C5-C10-C11-O12 64°; C10-C11-O12-H32 -83°; C10-C13-C14-O15 -171°; C13-C14-O16-C17 174°; hydrogen bond O12-H···O9 1.94 Å | 0.07
4: C4-C5-S6-C7 -60°; C5-C10-C11-O12 -65°; C10-C11-O12-H32 83°; C10-C13-C14-O15 -4°; C13-C14-O16-C17 178°; hydrogen bond O12-H···O9 1.95 Å | 0.78

**C#C[C@@H]1C[C@@](S)(Cc2ccnc3cnncc23)C[C@@H]1OC1CCC1**

1: C4-C5-S6-H29 -170°; C4-C5-C7-C8 177°; C5-C7-C8-C9 87°; C18-C19-O20-C21 174°; C19-O20-C21-C22 -67° | 0.00
2: C4-C5-S6-H29 -58°; C4-C5-C7-C8 52°; C5-C7-C8-C9 88°; C18-C19-O20-C21 91°; C19-O20-C21-C22 -80° | 0.09
3: C4-C5-S6-H29 -57°; C4-C5-C7-C8 170°; C5-C7-C8-C9 88°; C18-C19-O20-C21 150°; C19-O20-C21-C22 -80° | 0.43
4: C4-C5-S6-H29 58°; C4-C5-C7-C8 166°; C5-C7-C8-C9 81°; C18-C19-O20-C21 148°; C19-O20-C21-C22 -79° | 0.58
5: C4-C5-S6-H29 -174°; C4-C5-C7-C8 64°; C5-C7-C8-C9 86°; C18-C19-O20-C21 177°; C19-O20-C21-C22 -66° | 0.80

**C#C[C@@H]1C[C@@](S)(Cc2ccnc3cnncc23)C[C@H]1OC1CCC1**

1: C4-C5-S6-H29 70°; C4-C5-C7-C8 67°; C5-C7-C8-C9 91°; C18-C19-O20-C21 -168°; C19-O20-C21-C22 177° | 0.00
2: C4-C5-S6-H29 50°; C4-C5-C7-C8 -59°; C5-C7-C8-C9 -86°; C18-C19-O20-C21 -168°; C19-O20-C21-C22 171° | 0.12
3: C4-C5-S6-H29 -174°; C4-C5-C7-C8 56°; C5-C7-C8-C9 88°; C18-C19-O20-C21 -170°; C19-O20-C21-C22 -88° | 0.41
4: C4-C5-S6-H29 -55°; C4-C5-C7-C8 -60°; C5-C7-C8-C9 88°; C18-C19-O20-C21 -86°; C19-O20-C21-C22 -172° | 0.75
5: C4-C5-S6-H29 49°; C4-C5-C7-C8 170°; C5-C7-C8-C9 87°; C18-C19-O20-C21 -74°; C19-O20-C21-C22 -172° | 1.23